# Deprotonation enthalpies, computed (gas phase, 298.15 K, ±2 kJ/mol)

## C=Cc1cccc(NCC)c1

{"ion_formed": "C=Cc1cccc([N-]CC)c1", "atom": "N", "deprotonation_enthalpy_kj_per_mol": 1511.7}

## CC(=O)Oc1cccc(NCO)c1

{"ion_formed": "CC(=O)Oc1cccc([N-]CO)c1", "atom": "N", "deprotonation_enthalpy_kj_per_mol": 1476.4}
{"ion_formed": "[CH2-]C(=O)Oc1cccc(NCO)c1", "atom": "C", "deprotonation_enthalpy_kj_per_mol": 1492.2}
{"ion_formed": "CC(=O)Oc1cccc(NC[O-])c1", "atom": "O", "deprotonation_enthalpy_kj_per_mol": 1495.9}